Molecules relaxed and distorted, calculated positions (bohr). Atoms in the order of the SMILES, hydrogens last

## CN(C)[C@H](N)COC(F)(F)F

0.2363 hartree higher:
{"atoms": ["C", "N", "C", "C", "N", "C", "O", "C", "F", "F", "F", "H", "H", "H", "H", "H", "H", "H", "H", "H", "H", "H"],
 "positions": [[2.191, -0.29, 3.859], [-0.094, -0.618, 3.105], [-1.087, -3.119, 2.453], [-0.758, 1.153, 0.729], [-3.445, 1.308, 0.493], [0.485, 0.115, -1.393], [0.044, 2.245, -3.418], [1.053, 1.918, -5.76], [0.324, 3.935, -7.256], [2.983, 1.235, -5.812], [-0.659, -0.121, -6.672], [2.402, -1.838, 5.746], [3.646, -1.285, 2.772], [3.08, 1.6, 4.09], [-2.852, -3.524, 1.956], [-0.91, -4.061, 4.369], [0.234, -4.355, 1.218], [0.122, 3.053, 1.54], [-3.981, 2.454, -0.805], [-4.455, 1.843, 2.411], [2.443, -0.136, -1.284], [-0.924, -1.64, -2.346]]}

Relaxed:
{"atoms": ["C", "N", "C", "C", "N", "C", "O", "C", "F", "F", "F", "H", "H", "H", "H", "H", "H", "H", "H", "H", "H", "H"],
 "positions": [[2.313, -0.419, 3.938], [-0.259, -0.603, 3.019], [-0.991, -3.218, 2.593], [-0.771, 1.071, 0.912], [-3.488, 1.295, 0.612], [0.331, 0.175, -1.588], [0.017, 2.242, -3.335], [0.75, 1.771, -5.704], [0.388, 3.833, -7.065], [3.194, 1.138, -5.855], [-0.549, -0.119, -6.769], [2.476, -1.504, 5.682], [3.731, -1.16, 2.61], [2.77, 1.544, 4.354], [-2.883, -3.274, 1.795], [-1.003, -4.208, 4.397], [0.31, -4.229, 1.326], [0.15, 2.87, 1.369], [-3.892, 2.491, -0.822], [-4.235, 2.021, 2.215], [2.337, -0.252, -1.405], [-0.695, -1.464, -2.285]]}

## C=C[C@H](SC)c1ccccc1

Relaxed:
{"atoms": ["C", "C", "C", "S", "C", "C", "C", "C", "C", "C", "C", "H", "H", "H", "H", "H", "H", "H", "H", "H", "H", "H", "H"],
 "positions": [[-5.494, -0.395, 0.717], [-3.347, 0.615, -0.126], [-0.848, 0.265, 1.148], [0.224, 3.238, 2.552], [-2.224, 3.673, 4.873], [1.184, -0.627, -0.639], [2.334, -2.964, -0.268], [4.193, -3.82, -1.918], [4.921, -2.338, -3.96], [3.784, 0.001, -4.341], [1.926, 0.852, -2.693], [-7.265, -0.084, -0.248], [-5.523, -1.577, 2.387], [-3.346, 1.8, -1.796], [-1.043, -1.102, 2.68], [-1.825, 5.451, 5.824], [-2.194, 2.15, 6.257], [-4.074, 3.773, 3.984], [1.772, -4.119, 1.325], [5.069, -5.639, -1.605], [6.365, -2.999, -5.244], [4.349, 1.167, -5.921], [1.064, 2.683, -2.986]]}

0.0366 hartree higher:
{"atoms": ["C", "C", "C", "S", "C", "C", "C", "C", "C", "C", "C", "H", "H", "H", "H", "H", "H", "H", "H", "H", "H", "H", "H"],
 "positions": [[-5.496, -0.528, 0.621], [-3.323, 0.703, -0.05], [-0.823, 0.132, 1.077], [0.205, 3.324, 2.539], [-2.353, 3.664, 4.84], [1.08, -0.655, -0.628], [2.275, -2.972, -0.122], [4.058, -3.761, -1.927], [4.881, -2.324, -4.014], [3.654, -0.109, -4.31], [1.881, 0.877, -2.66], [-7.24, -0.189, -0.261], [-5.624, -1.59, 2.274], [-3.49, 1.884, -1.678], [-1.124, -1.099, 2.695], [-1.848, 5.398, 5.885], [-2.229, 2.106, 6.203], [-4.119, 3.641, 3.928], [1.701, -4.133, 1.284], [5.109, -5.592, -1.485], [6.382, -3.015, -5.395], [4.325, 1.066, -5.901], [1.133, 2.728, -3.043]]}